**Geometry, computed (gas phase, Å, at the energy minimum)**

25
C11H11BrO2
C -0.047 3.373 1.262
H -1.490 0.502 1.882
H 2.234 0.166 1.622
H -2.104 3.184 1.927
C -1.169 2.727 1.656
C -0.848 1.330 1.636
Br 1.337 -0.078 -3.285
C -1.562 -1.382 -1.097
C -1.802 -2.771 -0.851
H 2.405 0.908 -0.727
O 0.398 -2.449 -1.056
H 0.029 0.824 -1.389
H 0.200 4.409 1.126
H 2.464 -0.848 -0.617
H -2.749 -3.260 -0.706
O 0.950 2.482 0.999
C 1.823 0.021 -0.480
H 0.829 -0.822 1.250
C -0.216 -1.244 -1.215
C 1.356 0.093 0.978
H -2.285 -0.590 -1.175
C 0.445 1.236 1.236
C 0.645 -0.069 -1.437
H -0.257 -4.377 -0.700
C -0.584 -3.364 -0.840
SMILES: Br[C@H](CCc1ccco1)c1ccco1

25
C11H11BrOS
H 2.185 0.967 -0.277
C 1.284 0.591 0.207
C -0.455 1.139 1.950
H -0.700 -0.025 -0.389
C -2.696 0.899 2.542
H -0.975 -2.213 -1.990
S -0.438 -0.155 3.088
O 1.914 -0.722 -2.304
H 1.545 -0.354 0.693
H 3.017 -1.884 -3.610
C 0.660 -0.801 -1.779
C 0.796 1.587 1.261
C 2.068 -1.802 -3.115
C 0.243 0.259 -0.847
Br -0.216 1.893 -1.870
C -1.731 1.594 1.760
H 0.598 2.549 0.790
H -2.622 -0.749 3.999
H -3.752 1.116 2.536
C 0.950 -2.565 -3.115
C 0.026 -1.909 -2.241
H 1.595 1.742 1.988
C -2.135 -0.079 3.311
H 0.801 -3.477 -3.665
H -1.963 2.396 1.075
SMILES: Br[C@H](CCc1cccs1)c1ccco1